Calculated reaction enthalpies from bond strengths (gas phase, 298.15 K, bond dissociation enthalpies in kJ/mol, ±2 kJ/mol):

CC#CCN=C=N + hydrogen, [H][H] → CN=C=N + propyne, C#CC: ΔH -29.7 kJ/mol
  broken: C-C in CC#CCN=C=N 483.3, H-H in hydrogen, [H][H] 435.4
  formed: C-H in CN=C=N 390.3, C-H in propyne, C#CC 558.1

CC(C)c1cnc(F)nc1 + hydrogen bromide, Br → CC(C)c1cnc(Br)nc1 + hydrogen fluoride, F: ΔH 9.7 kJ/mol
  broken: C-F in CC(C)c1cnc(F)nc1 541.8, Br-H in hydrogen bromide, Br 364.7
  formed: C-Br in CC(C)c1cnc(Br)nc1 326.5, F-H in hydrogen fluoride, F 570.3